Distorted molecules, computed positions (bohr) and forces (hartree/bohr, ±0.00018). Atoms in the order of the SMILES, hydrogens last

CC(C)C(=O)/C=C\[C@@H](O)CO

Energy above the relaxed shape: 0.0152 hartree

C1: at (-0.959, 5.345, 3.215); force (0.0094, -0.0052, -0.0075)
C2: at (-1.990, 3.745, 1.060); force (-0.0305, -0.0419, 0.0498)
C3: at (-4.838, 2.981, 1.668); force (0.0243, 0.0116, 0.0124)
C4: at (-0.623, 1.233, 0.742); force (0.0138, 0.0147, 0.0212)
O5: at (0.632, 0.389, 2.506); force (-0.0041, -0.0032, -0.0076)
C6: at (-0.872, -0.018, -1.699); force (-0.0393, 0.0094, -0.0241)
C7: at (0.552, -1.865, -2.615); force (0.0375, -0.0038, 0.0309)
C8: at (2.906, -2.931, -1.206); force (-0.0077, 0.0237, -0.0239)
O9: at (2.207, -4.313, 0.912); force (0.0038, -0.0162, 0.0051)
C10: at (4.224, -4.794, -2.983); force (0.0300, 0.0123, 0.0421)
O11: at (2.710, -6.835, -3.531); force (-0.0139, -0.0159, -0.0112)
H12: at (-1.983, 7.099, 3.444); force (-0.0057, 0.0025, -0.0019)
H13: at (1.001, 5.835, 2.813); force (0.0007, -0.0006, 0.0037)
H14: at (-1.033, 4.305, 4.991); force (0.0012, 0.0002, -0.0024)
H15: at (-2.020, 4.615, -0.660); force (0.0027, 0.0304, -0.0462)
H16: at (-4.839, 2.017, 3.506); force (-0.0023, 0.0015, -0.0055)
H17: at (-5.942, 4.707, 1.836); force (-0.0016, -0.0004, -0.0004)
H18: at (-5.672, 1.775, 0.268); force (-0.0028, -0.0057, -0.0077)
H19: at (-2.489, 0.652, -2.905); force (0.0179, -0.0046, 0.0136)
H20: at (0.269, -2.645, -4.427); force (-0.0090, -0.0058, -0.0182)
H21: at (4.179, -1.278, -0.690); force (-0.0112, -0.0197, -0.0067)
H22: at (1.584, -3.137, 2.130); force (-0.0045, 0.0090, 0.0062)
H23: at (5.972, -5.380, -1.912); force (-0.0115, 0.0026, -0.0138)
H24: at (4.790, -3.851, -4.696); force (0.0001, 0.0004, -0.0081)
H25: at (2.101, -7.568, -1.983); force (0.0026, 0.0046, 0.0004)

O=NOCCO

Energy above the relaxed shape: 0.0060 hartree

O1: at (-4.270, 3.783, -1.287); force (-0.0372, 0.0227, -0.0357)
N2: at (-2.824, 3.056, 0.125); force (0.0348, -0.0183, 0.0355)
O3: at (-2.227, 0.458, -0.398); force (-0.0001, -0.0117, 0.0076)
C4: at (-0.435, -0.515, 1.420); force (0.0204, 0.0262, -0.0289)
C5: at (1.744, -1.609, -0.163); force (0.0098, 0.0263, 0.0204)
O6: at (2.956, 0.238, -1.719); force (0.0080, -0.0095, 0.0218)
H7: at (0.238, 1.126, 2.498); force (-0.0004, -0.0067, 0.0003)
H8: at (-1.296, -1.869, 2.637); force (-0.0081, -0.0111, 0.0061)
H9: at (3.183, -2.357, 1.110); force (0.0009, 0.0042, -0.0003)
H10: at (1.135, -3.137, -1.258); force (-0.0148, -0.0236, -0.0188)
H11: at (1.829, 0.829, -2.972); force (-0.0133, 0.0014, -0.0080)

C=C[C@@H](O)[C@@H](O)CCC(C)=O

Energy above the relaxed shape: 0.0398 hartree

C1: at (-7.063, -0.077, 0.720); force (0.0014, 0.0004, 0.0016)
C2: at (-5.247, 1.600, 0.253); force (0.0025, -0.0010, -0.0042)
C3: at (-3.120, 2.186, 2.010); force (-0.0071, -0.0112, 0.0233)
O4: at (-3.339, 0.725, 4.234); force (-0.0167, -0.0047, 0.0202)
C5: at (-0.542, 1.540, 1.153); force (0.0042, 0.0960, -0.1389)
O6: at (1.208, 2.676, 2.646); force (0.0156, -0.0068, 0.0363)
C7: at (-0.065, -0.986, 0.104); force (0.0021, -0.0343, 0.0200)
C8: at (1.937, -1.422, -1.923); force (0.0004, 0.0064, 0.0020)
C9: at (4.657, -1.064, -1.145); force (0.0002, 0.0000, -0.0007)
C10: at (6.618, -2.123, -2.910); force (-0.0001, 0.0002, -0.0002)
O11: at (5.271, 0.003, 0.795); force (-0.0008, 0.0006, 0.0008)
H12: at (-8.570, -0.391, -0.621); force (-0.0001, 0.0004, 0.0001)
H13: at (-7.073, -1.139, 2.463); force (0.0000, -0.0002, -0.0002)
H14: at (-5.266, 2.680, -1.489); force (0.0007, -0.0003, 0.0005)
H15: at (-3.208, 4.203, 2.487); force (0.0034, -0.0008, -0.0024)
H16: at (-1.829, 1.079, 5.183); force (-0.0018, 0.0000, 0.0020)
H17: at (-0.425, 2.946, -0.901); force (-0.0074, -0.0314, 0.0379)
H18: at (2.824, 1.885, 2.319); force (0.0025, -0.0003, 0.0008)
H19: at (0.410, -2.032, 1.816); force (0.0028, -0.0162, -0.0027)
H20: at (-1.840, -1.765, -0.595); force (0.0003, 0.0019, 0.0014)
H21: at (1.773, -3.334, -2.690); force (-0.0014, 0.0004, 0.0016)
H22: at (1.622, -0.168, -3.540); force (-0.0004, 0.0011, 0.0004)
H23: at (8.468, -1.369, -2.444); force (-0.0003, -0.0001, -0.0001)
H24: at (6.647, -4.174, -2.708); force (0.0000, -0.0001, 0.0000)
H25: at (6.139, -1.711, -4.871); force (0.0002, 0.0001, 0.0005)

C=C(C)[C@@H](O)[C@@H](O)CC(=O)OC

Energy above the relaxed shape: 0.0166 hartree

C1: at (5.251, -2.518, 0.594); force (0.0514, -0.0344, -0.0342)
C2: at (3.449, -1.743, 2.078); force (-0.0248, -0.0179, 0.0257)
C3: at (1.986, -3.601, 3.758); force (0.0215, 0.0183, -0.0195)
C4: at (2.742, 0.934, 2.282); force (-0.0221, 0.0138, -0.0098)
O5: at (4.318, 2.436, 0.733); force (0.0100, -0.0212, 0.0063)
C6: at (-0.049, 1.409, 1.413); force (0.0215, 0.0067, 0.0221)
O7: at (-0.427, 4.039, 1.805); force (0.0448, -0.0095, 0.0118)
C8: at (-0.451, 0.613, -1.250); force (-0.0125, -0.0124, -0.0232)
C9: at (-3.167, 1.164, -2.112); force (0.0542, -0.0097, -0.0005)
O10: at (-4.525, 2.666, -1.164); force (-0.0295, 0.0282, 0.0232)
O11: at (-3.735, -0.097, -4.160); force (0.0049, -0.0163, -0.0161)
C12: at (-6.117, 0.438, -5.155); force (-0.0467, 0.0168, 0.0018)
H13: at (5.855, -4.579, 0.466); force (-0.0129, 0.0293, 0.0046)
H14: at (6.411, -1.235, -0.566); force (-0.0114, -0.0054, 0.0080)
H15: at (2.901, -5.419, 3.662); force (-0.0012, -0.0060, 0.0009)
H16: at (0.059, -3.715, 3.184); force (-0.0156, -0.0047, -0.0053)
H17: at (2.005, -2.912, 5.649); force (0.0003, 0.0029, 0.0178)
H18: at (2.826, 1.481, 4.281); force (0.0019, 0.0042, -0.0020)
H19: at (3.653, 4.079, 0.834); force (-0.0087, 0.0234, 0.0009)
H20: at (-1.328, 0.423, 2.654); force (-0.0051, -0.0091, 0.0058)
H21: at (-2.005, 4.393, 1.161); force (-0.0441, 0.0123, -0.0170)
H22: at (-0.136, -1.446, -1.492); force (0.0007, 0.0118, 0.0024)
H23: at (0.881, 1.584, -2.534); force (-0.0074, -0.0037, 0.0054)
H24: at (-7.673, 0.030, -3.785); force (0.0155, -0.0010, -0.0080)
H25: at (-6.405, -0.694, -6.817); force (0.0041, -0.0054, -0.0044)
H26: at (-6.420, 2.455, -5.653); force (0.0111, -0.0109, 0.0031)

FC[C@@H]1CN1c1cccs1

Energy above the relaxed shape: 0.2260 hartree

F1: at (-4.080, -5.257, 3.066); force (0.0137, -0.0012, -0.0258)
C2: at (-3.479, -3.865, 0.754); force (-0.0885, -0.0322, -0.0092)
C3: at (-2.070, -1.725, 1.721); force (0.1174, 0.0160, -0.0496)
C4: at (-2.808, 1.089, 1.930); force (0.3741, -0.0936, 0.0306)
N5: at (-1.566, 0.386, -0.337); force (-0.0178, -0.0123, -0.0201)
C6: at (0.929, 1.390, -1.053); force (-0.3671, 0.1543, 0.0849)
C7: at (2.724, 0.208, -1.337); force (0.3192, -0.1887, -0.0555)
C8: at (4.791, 2.048, -2.048); force (0.0743, -0.0949, -0.0007)
C9: at (3.987, 4.402, -2.092); force (0.0091, 0.0421, -0.0105)
S10: at (0.805, 4.669, -1.477); force (0.0074, -0.0121, 0.0023)
H11: at (-5.521, -3.180, 0.264); force (0.0381, -0.0133, -0.0061)
H12: at (-2.762, -5.323, -0.882); force (-0.0084, 0.0426, 0.0481)
H13: at (0.035, -2.577, 2.125); force (-0.0523, 0.0346, 0.0144)
H14: at (-4.373, 1.366, 2.003); force (-0.3328, 0.0705, 0.0084)
H15: at (-1.451, 1.877, 3.370); force (-0.0256, 0.0040, -0.0120)
H16: at (2.853, -1.981, -1.096); force (0.0036, 0.0488, -0.0060)
H17: at (6.977, 1.126, -2.353); force (-0.0660, 0.0393, 0.0068)
H18: at (5.038, 6.099, -2.525); force (0.0016, -0.0039, 0.0002)

CP(C)[C@@H](C=O)CC(C)(C)C

Energy above the relaxed shape: 0.2491 hartree

C1: at (0.271, 0.979, -6.814); force (0.0061, 0.0946, -0.0146)
P2: at (-1.441, 1.788, -4.032); force (-0.0190, 0.0010, 0.0281)
C3: at (-0.134, 4.909, -3.100); force (0.0033, -0.0456, -0.0879)
C4: at (0.247, -0.227, -1.742); force (-0.0087, -0.0684, 0.0224)
C5: at (3.225, -0.242, -2.027); force (-0.1341, 0.0205, 0.0222)
O6: at (4.247, 1.442, -1.075); force (0.0729, 0.0619, 0.0387)
C7: at (-0.716, 0.529, 1.042); force (-0.0081, 0.0191, -0.0148)
C8: at (-0.607, -1.484, 2.993); force (-0.0539, -0.0386, 0.1076)
C9: at (-1.460, -0.254, 5.965); force (0.0460, 0.1317, -0.1626)
C10: at (1.940, -2.817, 3.413); force (-0.0102, -0.0151, 0.0278)
C11: at (-2.872, -3.449, 2.889); force (0.3874, -0.1104, -0.1238)
H12: at (0.219, -0.859, -7.157); force (-0.0102, -0.0825, -0.0190)
H13: at (2.187, 1.458, -6.482); force (0.0251, 0.0058, -0.0013)
H14: at (-0.308, 2.142, -8.492); force (0.0003, -0.0148, 0.0151)
H15: at (-0.816, 6.049, -4.640); force (0.0045, 0.0118, -0.0096)
H16: at (1.838, 4.875, -3.009); force (0.0305, 0.0043, 0.0037)
H17: at (-0.993, 5.568, -1.591); force (-0.0376, 0.0273, 0.0799)
H18: at (-0.394, -2.427, -2.091); force (0.0097, 0.0528, 0.0049)
H19: at (3.927, -1.470, -3.269); force (0.0406, -0.0592, -0.0510)
H20: at (-2.778, 1.259, 0.994); force (0.0320, -0.0110, -0.0059)
H21: at (0.423, 2.096, 1.848); force (-0.0028, -0.0030, -0.0146)
H22: at (-3.086, 1.009, 5.660); force (-0.0049, -0.0208, 0.0112)
H23: at (0.103, 1.182, 6.078); force (-0.0090, -0.0131, 0.0159)
H24: at (-1.300, -1.579, 7.168); force (-0.0016, -0.0921, 0.0907)
H25: at (3.319, -1.196, 3.533); force (-0.0008, -0.0302, 0.0009)
H26: at (2.119, -4.080, 1.796); force (0.0161, 0.0041, -0.0055)
H27: at (2.031, -4.399, 5.212); force (-0.0051, 0.0557, -0.0451)
H28: at (-4.190, -2.659, 2.671); force (-0.3464, 0.1916, -0.0412)
H29: at (-2.651, -4.922, 3.921); force (0.0059, -0.0870, 0.0792)
H30: at (-2.284, -4.289, 0.733); force (-0.0279, 0.0096, 0.0485)